Calculated acidities (gas phase, 298.15 K, ±2 kJ/mol)

Fc1cccc(OCS)c1:

ion formed: atom | deprotonation enthalpy (kJ/mol)
Fc1cccc(OC[S-])c1: S | 1421.0

O=C(Cl)Cc1ccc(Cl)cc1:

O=C(Cl)[CH-]c1ccc(Cl)cc1: C | 1385.4

Oc1cc(Cl)n[nH]1:

[O-]c1cc(Cl)n[nH]1: O | 1386.3
Oc1cc(Cl)n[n-]1: N | 1418.9